Enthalpies of isomers, calculated (gas phase, 298.15 K):

C6H9NO2 (±0.19 kcal/mol)

isomer	relative enthalpy (kcal/mol)
C#C[C@](N)(O)C[C@H]1CO1	0.4
C#C[C@](N)(O)C[C@@H]1CO1	0.0

C5H7N (±0.3 kcal/mol)

isomer	relative enthalpy (kcal/mol)
C#C/C=C\CN	39.2
C#CC/C=C\N	36.4
CC#C/C=C\N	26.8
C=C/C=N/C=C	20.4
C/C=C/CC#N	0.8
CC/C=C\C#N	0.0

C11H23P (±0.2 kcal/mol)

isomer	relative enthalpy (kcal/mol)
CC[C@H]1CCCC[C@@H](P(C)C)C1	0.0
CC[C@H]1CCCC[C@H](P(C)C)C1	0.0

C16H30N2OS (±0.3 kcal/mol)

isomer	relative enthalpy (kcal/mol)
CS[C@]1(OC[C@]23CCC[C@@H]2CNCN3)CCC[C@H](C)C1	5.9
CS[C@]1(OC[C@]23CCC[C@@H]2CNCN3)CCC[C@@H](C)C1	3.8
CS[C@]1(OC[C@]23CCC[C@H]2CNCN3)CCC[C@@H](C)C1	1.8
CS[C@]1(OC[C@]23CCC[C@H]2CNCN3)CCC[C@H](C)C1	0.0

C8H10N2O5 (±0.2 kcal/mol)

isomer	relative enthalpy (kcal/mol)
COC(=O)[C@H]1C(=O)NC(=O)[C@H]1NC(C)=O	1.3
COC(=O)[C@H]1C(=O)NC(=O)[C@@H]1NC(C)=O	0.0

C6H8F3NO2 (±0.2 kcal/mol)

isomer	relative enthalpy (kcal/mol)
CC/C=N\C(=O)COC(F)(F)F	1.4
CC/C=N/C(=O)COC(F)(F)F	0.0

C5H7NO4 (±0.2 kcal/mol)

isomer	relative enthalpy (kcal/mol)
COC(=O)C/C=C\[N+](=O)[O-]	0.2
COC(=O)C/C=C/[N+](=O)[O-]	0.0

C11H11NO2Si (±0.7 kcal/mol)

isomer	relative enthalpy (kcal/mol)
N#Cc1ccc([C@H](O)/C=C/C(=O)[SiH3])cc1	17.8
N#Cc1ccc(C(=O)CCC(=O)[SiH3])cc1	1.7
N#Cc1ccc(/C=C/C(=O)OC[SiH3])cc1	0.0